## Bond dissociation enthalpies of O=C(Nc1cc(C(F)F)co1)NC1CSCC2CCCC21 (computed, isolated molecules, 298.15 K, from a machine-learned potential, ±0.7 kcal/mol)

| bond | radicals formed | bond dissociation enthalpy (kcal/mol) |
| --- | --- | --- |
| C-H | O=C(Nc1[c]c(C(F)F)co1)NC1CSCC2CCCC21 + hydrogen atom ([H]) | 122.4 |
| C-H | O=C(Nc1cc(C(F)F)[c]o1)NC1CSCC2CCCC21 + hydrogen atom ([H]) | 121.5 |
| C-N | [NH]C(=O)NC1CSCC2CCCC21 + FC(F)c1c[c]oc1 | 114.2 |
| C-C | O=C(Nc1c[c]co1)NC1CSCC2CCCC21 + F[CH]F | 112.7 |
| C-F | O=C(Nc1cc([CH]F)co1)NC1CSCC2CCCC21 + fluorine atom ([F]) | 110.5 |
| N-H | O=C([N]C1CSCC2CCCC21)Nc1cc(C(F)F)co1 + hydrogen atom ([H]) | 103.5 |
| C-H | O=C(Nc1cc(C(F)F)co1)NC1CSCC2CC[CH]C21 + hydrogen atom ([H]) | 98.8 |
| C-H | O=C(Nc1cc(C(F)F)co1)NC1CSCC2[CH]CCC21 + hydrogen atom ([H]) | 98.6 |
| C-H | O=C(Nc1cc(C(F)F)co1)NC1CSCC2C[CH]CC21 + hydrogen atom ([H]) | 97.6 |
| C-N | O=[C]Nc1cc(C(F)F)co1 + [NH]C1CSCC2CCCC12 | 97.6 |
| C-H | O=C(Nc1cc([C](F)F)co1)NC1CSCC2CCCC21 + hydrogen atom ([H]) | 96.4 |
| C-H | O=C(Nc1cc(C(F)F)co1)NC1CSCC2CCC[C]21 + hydrogen atom ([H]) | 96.1 |
| C-H | O=C(N[C]1CSCC2CCCC12)Nc1cc(C(F)F)co1 + hydrogen atom ([H]) | 96.0 |
| C-H | O=C(Nc1cc(C(F)F)co1)NC1CSC[C]2CCCC21 + hydrogen atom ([H]) | 95.8 |
| C-H | O=C(Nc1cc(C(F)F)co1)NC1CS[CH]C2CCCC21 + hydrogen atom ([H]) | 95.1 |
| C-H | O=C(Nc1cc(C(F)F)co1)NC1[CH]SCC2CCCC21 + hydrogen atom ([H]) | 94.2 |
| C-N | [NH]C(=O)Nc1cc(C(F)F)co1 + [CH]1CSCC2CCCC12 | 91.4 |
| N-H | O=C([N]c1cc(C(F)F)co1)NC1CSCC2CCCC21 + hydrogen atom ([H]) | 82.4 |
| C-N | O=[C]NC1CSCC2CCCC21 + [NH]c1cc(C(F)F)co1 | 72.1 |